Computed bond dissociation enthalpies (gas phase, 298.15 K, machine-learned potential, ±0.6 kcal/mol)

CC(=O)Nc1ccc2c(NC(C)=O)c[nH]c2c1

bond: radicals formed, bond dissociation enthalpy (kcal/mol)
- C-N: CC(=O)Nc1ccc2[c]c[nH]c2c1 + CC([NH])=O, 116.0
- C-H: CC(=O)Nc1ccc2c(NC(C)=O)[c][nH]c2c1 + [H], 115.1
- C-H: CC(=O)Nc1[c]c2[nH]cc(NC(C)=O)c2cc1 + [H], 114.2
- C-H: CC(=O)Nc1[c]cc2c(NC(C)=O)c[nH]c2c1 + [H], 113.5
- C-H: CC(=O)Nc1c[c]c2c(NC(C)=O)c[nH]c2c1 + [H], 112.6
- C-N: CC([NH])=O + CC(=O)Nc1c[nH]c2c[c]ccc12, 110.3
- C-H: [CH2]C(=O)Nc1ccc2c(NC(C)=O)c[nH]c2c1 + [H], 97.7
- C-H: [CH2]C(=O)Nc1c[nH]c2cc(NC(C)=O)ccc12 + [H], 97.4
- N-H: CC(=O)[N]c1ccc2c(NC(C)=O)c[nH]c2c1 + [H], 93.1
- C-C: CC(=O)Nc1ccc2c(N[C]=O)c[nH]c2c1 + [CH3], 88.9
- N-H: CC(=O)[N]c1c[nH]c2cc(NC(C)=O)ccc12 + [H], 88.0
- C-C: [CH3] + CC(=O)Nc1c[nH]c2cc(N[C]=O)ccc12, 87.8
- N-H: CC(=O)NC1=C[N]c2cc(NC(C)=O)ccc21 + [H], 86.7
- C-N: C[C]=O + CC(=O)Nc1c[nH]c2cc([NH])ccc12, 80.9
- C-N: CC(=O)Nc1ccc2c([NH])c[nH]c2c1 + C[C]=O, 78.8

CC(=O)Nc1ccc2c(OC(C)=O)c[nH]c2c1

- C-H: CC(=O)Nc1ccc2c(OC(C)=O)[c][nH]c2c1 + [H], 120.2
- C-H: CC(=O)Nc1[c]c2[nH]cc(OC(C)=O)c2cc1 + [H], 114.3
- C-H: CC(=O)Nc1c[c]c2c(OC(C)=O)c[nH]c2c1 + [H], 113.9
- C-H: CC(=O)Nc1[c]cc2c(OC(C)=O)c[nH]c2c1 + [H], 113.4
- C-N: CC([NH])=O + CC(=O)Oc1c[nH]c2c[c]ccc12, 110.4
- C-O: CC(=O)Nc1ccc2[c]c[nH]c2c1 + CC([O])=O, 104.8
- C-H: [CH2]C(=O)Oc1c[nH]c2cc(NC(C)=O)ccc12 + [H], 97.8
- C-H: [CH2]C(=O)Nc1ccc2c(OC(C)=O)c[nH]c2c1 + [H], 97.8
- C-C: CC(=O)Nc1ccc2c(O[C]=O)c[nH]c2c1 + [CH3], 94.6
- N-H: CC(=O)[N]c1ccc2c(OC(C)=O)c[nH]c2c1 + [H], 93.6
- N-H: CC(=O)Nc1ccc2c(c1)[N]C=C2OC(C)=O + [H], 88.1
- C-C: [CH3] + CC(=O)Oc1c[nH]c2cc(N[C]=O)ccc12, 87.8
- C-N: C[C]=O + CC(=O)Oc1c[nH]c2cc([NH])ccc12, 81.2
- C-O: CC(=O)Nc1ccc2c([O])c[nH]c2c1 + C[C]=O, 66.4

CC(=O)Nc1ccc2c(S(C)(=O)=O)c[nH]c2c1

- C-H: CC(=O)Nc1ccc2c(S(C)(=O)=O)[c][nH]c2c1 + [H], 121.5
- C-H: CC(=O)Nc1c[c]c2c(S(C)(=O)=O)c[nH]c2c1 + [H], 114.7
- C-H: CC(=O)Nc1[c]c2[nH]cc(S(C)(=O)=O)c2cc1 + [H], 114.2
- C-H: CC(=O)Nc1[c]cc2c(S(C)(=O)=O)c[nH]c2c1 + [H], 113.4
- C-N: CC([NH])=O + CS(=O)(=O)c1c[nH]c2c[c]ccc12, 111.0
- C-H: [CH2]S(=O)(=O)c1c[nH]c2cc(NC(C)=O)ccc12 + [H], 103.9
- C-H: [CH2]C(=O)Nc1ccc2c(S(C)(=O)=O)c[nH]c2c1 + [H], 97.8
- N-H: CC(=O)[N]c1ccc2c(S(C)(=O)=O)c[nH]c2c1 + [H], 95.4
- N-H: CC(=O)Nc1ccc2c(c1)[N]C=C2S(C)(=O)=O + [H], 94.7
- C-S: CC(=O)Nc1ccc2[c]c[nH]c2c1 + C[S](=O)=O, 92.4
- C-C: [CH3] + CS(=O)(=O)c1c[nH]c2cc(N[C]=O)ccc12, 88.3
- C-N: C[C]=O + CS(=O)(=O)c1c[nH]c2cc([NH])ccc12, 82.6
- C-S: CC(=O)Nc1ccc2c([S](=O)=O)c[nH]c2c1 + [CH3], 72.2

CC(=O)Nc1ccc2c(S)c[nH]c2c1

- C-H: CC(=O)Nc1ccc2c(S)[c][nH]c2c1 + [H], 119.5
- C-H: CC(=O)Nc1c[c]c2c(S)c[nH]c2c1 + [H], 114.2
- C-H: CC(=O)Nc1[c]c2[nH]cc(S)c2cc1 + [H], 114.1
- C-H: CC(=O)Nc1[c]cc2c(S)c[nH]c2c1 + [H], 113.3
- C-N: CC([NH])=O + Sc1c[nH]c2c[c]ccc12, 110.6
- C-H: [CH2]C(=O)Nc1ccc2c(S)c[nH]c2c1 + [H], 97.7
- C-S: CC(=O)Nc1ccc2[c]c[nH]c2c1 + [SH], 95.5
- N-H: CC(=O)[N]c1ccc2c(S)c[nH]c2c1 + [H], 94.2
- C-C: [CH3] + O=[C]Nc1ccc2c(S)c[nH]c2c1, 88.0
- N-H: CC(=O)Nc1ccc2c(c1)[N]C=C2S + [H], 86.6
- C-N: C[C]=O + [NH]c1ccc2c(S)c[nH]c2c1, 81.6
- S-H: CC(=O)Nc1ccc2c([S])c[nH]c2c1 + [H], 74.4

CC(=O)Nc1ccc2c([N+](=O)[O-])c[nH]c2c1

- C-H: CC(=O)Nc1ccc2c([N+](=O)[O-])[c][nH]c2c1 + [H], 122.0
- C-H: CC(=O)Nc1c[c]c2c([N+](=O)[O-])c[nH]c2c1 + [H], 115.3
- C-H: CC(=O)Nc1[c]c2[nH]cc([N+](=O)[O-])c2cc1 + [H], 114.4
- C-H: CC(=O)Nc1[c]cc2c([N+](=O)[O-])c[nH]c2c1 + [H], 113.4
- C-N: CC([NH])=O + O=[N+]([O-])c1c[nH]c2c[c]ccc12, 111.2
- C-H: [CH2]C(=O)Nc1ccc2c([N+](=O)[O-])c[nH]c2c1 + [H], 97.8
- N-H: CC(=O)[N]c1ccc2c([N+](=O)[O-])c[nH]c2c1 + [H], 95.9
- N-H: CC(=O)Nc1ccc2c(c1)[N]C=C2[N+](=O)[O-] + [H], 93.5
- C-C: [CH3] + O=[C]Nc1ccc2c([N+](=O)[O-])c[nH]c2c1, 88.5
- C-N: C[C]=O + [NH]c1ccc2c([N+](=O)[O-])c[nH]c2c1, 82.9
- C-N: CC(=O)Nc1ccc2[c]c[nH]c2c1 + O=[N+][O-], 81.6

CC(=O)Nc1ccc2cc[nH]c2c1

- C-H: CC(=O)Nc1ccc2[c]c[nH]c2c1 + [H], 119.8
- C-H: CC(=O)Nc1ccc2c[c][nH]c2c1 + [H], 119.2
- C-H: CC(=O)Nc1[c]c2[nH]ccc2cc1 + [H], 114.2
- C-H: CC(=O)Nc1[c]cc2cc[nH]c2c1 + [H], 113.2
- C-H: CC(=O)Nc1c[c]c2cc[nH]c2c1 + [H], 113.1
- C-N: CC([NH])=O + [c]1ccc2cc[nH]c2c1, 110.4
- C-H: [CH2]C(=O)Nc1ccc2cc[nH]c2c1 + [H], 97.6
- N-H: CC(=O)[N]c1ccc2cc[nH]c2c1 + [H], 93.9
- N-H: CC(=O)Nc1ccc2c(c1)[N]C=C2 + [H], 91.2
- C-C: [CH3] + O=[C]Nc1ccc2cc[nH]c2c1, 87.7
- C-N: C[C]=O + [NH]c1ccc2cc[nH]c2c1, 81.0